# Computed heats of reaction (gas phase, 298.15 K, machine-learned potential, ±2 kJ/mol)

reaction	type	heat of reaction (kJ/mol)
CC#CCCN + isobutane, CC(C)C → CC(C)CC#CCCN + methane, C	reverse of the exchange of groups with methane	-11.9
CC(C)(Cl)CC#CCCN + hydrogen chloride, Cl → CC(C)CC#CCCN + chlorine, ClCl	reverse of the chlorination of a saturated carbon	140.4
CC(C)CC=CCCN → CC(C)CC#CCCN + hydrogen, [H][H]	reverse of the hydrogenation of the C#C bond to C=C	158.2
C#CCCN + CCC(C)C → CC(C)CC#CCCN + methane, C	reverse of the exchange of groups with methane	-31.1
CC(C)CC#CCC(N)Cl + hydrogen chloride, Cl → CC(C)CC#CCCN + chlorine, ClCl	reverse of the chlorination of a saturated carbon	148.4
CC(C)CC#CCC=O + hydrogen, [H][H] → CC(C)CC#CCCO	reverse of the loss of hydrogen from the alcohol	-80.5
CC(C)C(Cl)C#CCCO + hydrogen chloride, Cl → CC(C)CC#CCCO + chlorine, ClCl	reverse of the chlorination of a saturated carbon	116.9
C=CC#CCC(C)C + water, O → CC(C)CC#CCCO	reverse of the loss of water	-33.3
CC#CCC(C)C + ethanol, CCO → CC(C)CC#CCCO + methane, C	reverse of the exchange of groups with methane	-14.6
(2-hydroxyethyl)acetylene, C#CCCO + CCC(C)C → CC(C)CC#CCCO + methane, C	reverse of the exchange of groups with methane	-31.8
CC(C)CC=CCCO → CC(C)CC#CCCO + hydrogen, [H][H]	reverse of the hydrogenation of the C#C bond to C=C	159.6
CC(C)(Cl)CC#CCCO + hydrogen chloride, Cl → CC(C)CC#CCCO + chlorine, ClCl	reverse of the chlorination of a saturated carbon	141.3
C#CCC(C)C + ethylamine, CCN → CC(C)CC#CCN + methane, C	reverse of the exchange of groups with methane	-21.9
CC(C)(Cl)CC#CCN + hydrogen chloride, Cl → CC(C)CC#CCN + chlorine, ClCl	reverse of the chlorination of a saturated carbon	139.3
CC#CCC(C)C + methylamine, CN → CC(C)CC#CCN + methane, C	reverse of the exchange of groups with methane	-13.2
CC(C)CC=CCN → CC(C)CC#CCN + hydrogen, [H][H]	reverse of the hydrogenation of the C#C bond to C=C	163.0
CC(CCl)CC#CCN + hydrogen chloride, Cl → CC(C)CC#CCN + chlorine, ClCl	reverse of the chlorination of a saturated carbon	122.1
CC(C)CC=CCO → CC(C)CC#CCO + hydrogen, [H][H]	reverse of the hydrogenation of the C#C bond to C=C	168.6
CC(CCl)CC#CCO + hydrogen chloride, Cl → CC(C)CC#CCO + chlorine, ClCl	reverse of the chlorination of a saturated carbon	122.5
ethane, CC + CCCC#CCO → CC(C)CC#CCO + methane, C	reverse of the exchange of groups with methane	-19.7
CC(C)CC#CC=O + hydrogen, [H][H] → CC(C)CC#CCO	reverse of the loss of hydrogen from the alcohol	-73.5
CC#CCC(C)C + methanol, CO → CC(C)CC#CCO + methane, C	reverse of the exchange of groups with methane	-11.7
CC(C)CC#CC(O)Cl + hydrogen chloride, Cl → CC(C)CC#CCO + chlorine, ClCl	reverse of the chlorination of a saturated carbon	130.6
N#CCC#CCCCl + hydrogen chloride, Cl → CCC#CCC#N + chlorine, ClCl	reverse of the chlorination of a saturated carbon	115.7
CCC#CCC(N)=O → CCC#CCC#N + water, O	reverse of the addition of water to the C≡N bond	89.8
CCC=CCC#N → CCC#CCC#N + hydrogen, [H][H]	reverse of the hydrogenation of the C#C bond to C=C	177.0
ethane, CC + CC#CCC#N → CCC#CCC#N + methane, C	reverse of the exchange of groups with methane	-9.2
CC#CCC + acetonitrile, CC#N → CCC#CCC#N + methane, C	reverse of the exchange of groups with methane	11.1
CCC#CC(Cl)C#N + hydrogen chloride, Cl → CCC#CCC#N + chlorine, ClCl	reverse of the chlorination of a saturated carbon	87.5
CCC#CCCCC → CCC#CCC1CC1 + hydrogen, [H][H]	reverse of the opening of the three-membered ring with hydrogen	151.8
ClCCC#CCC1CC1 + hydrogen chloride, Cl → CCC#CCC1CC1 + chlorine, ClCl	reverse of the chlorination of a saturated carbon	118.7
propargylcyclopropane, C#CCC1CC1 + propane, CCC → CCC#CCC1CC1 + methane, C	reverse of the exchange of groups with methane	-26.7
CCC#CCC(C)C → CCC#CCC1CC1 + hydrogen, [H][H]	reverse of the opening of the three-membered ring with hydrogen	160.5
CC#CCC + methylcyclopropane, CC1CC1 → CCC#CCC1CC1 + methane, C	reverse of the exchange of groups with methane	-10.5
CCC=CCC1CC1 → CCC#CCC1CC1 + hydrogen, [H][H]	reverse of the hydrogenation of the C#C bond to C=C	161.1
CCC#CCC1(Cl)CC1 + hydrogen chloride, Cl → CCC#CCC1CC1 + chlorine, ClCl	reverse of the chlorination of a saturated carbon	126.7